Calculated reaction enthalpies from bond strengths (isolated molecules, 298.15 K, bond dissociation enthalpies in kcal/mol, ±0.6 kcal/mol):

CC(C)(C)c1ccc(C(F)(F)F)cc1 + bromine, BrBr → bromomethane, CBr + CC(C)(Br)c1ccc(C(F)(F)F)cc1; broken C-C in CC(C)(C)c1ccc(C(F)(F)F)cc1 75.6, Br-Br in bromine, BrBr 46.0; formed C-Br in bromomethane, CBr 70.2, C-Br in CC(C)(Br)c1ccc(C(F)(F)F)cc1 57.9; ΔH 121.6 - 128.1 = -6.5 kcal/mol